# Calculated effects of one substituent (gas phase, 298.15 K, ±0.5 kcal/mol)

## Bond dissociation enthalpy

substituent: molecule | product | bond dissociation enthalpy (kcal/mol)
2-oxopropyl: CC(=O)CCCCCCO | CC(=O)CC[CH]CCCO + [H] | 95.4
methylsulfonyl: CS(=O)(=O)CCCCCO | CS(=O)(=O)C[CH]CCCO + [H] | 95.9
bromo: OCCCCCBr | OCCC[CH]CBr + [H] | 95.9
amino: NCCCCCO | NC[CH]CCCO + [H] | 96.7
dimethylphosphino: CP(C)CCCCCO | CP(C)C[CH]CCCO + [H] | 97.0
allyl: C=CCCCCCCO | C=CCC[CH]CCCO + [H] | 97.8
2-hydroxyethyl: OCCCCCCCO | OCCC[CH]CCCO + [H] | 97.9
methylthio: CSCCCCCO | CSC[CH]CCCO + [H] | 98.0
hydroxy: OCCCCCO | OC[CH]CCCO + [H] | 98.1
H: CCCCCO | C[CH]CCCO + [H] | 98.5
phenoxy: OCCCCCOc1ccccc1 | OCCC[CH]COc1ccccc1 + [H] | 98.6
cyanomethyl: N#CCCCCCCO | N#CCC[CH]CCCO + [H] | 98.7
fluoromethyl: OCCCCCCF | OCCC[CH]CCF + [H] | 98.9
propargyl: C#CCCCCCCO | C#CCC[CH]CCCO + [H] | 99.1
difluoromethyl: OCCCCCC(F)F | OCCC[CH]CC(F)F + [H] | 99.2
acetoxy: CC(=O)OCCCCCO | CC(=O)OC[CH]CCCO + [H] | 99.3
vinyl: C=CCCCCCO | C=CC[CH]CCCO + [H] | 99.3
nitro: O=[N+]([O-])CCCCCO | O=[N+]([O-])C[CH]CCCO + [H] | 99.6
cyano: N#CCCCCCO | N#CC[CH]CCCO + [H] | 100.0
ethynyl: C#CCCCCCO | C#CC[CH]CCCO + [H] | 100.3

## Hydrogenation of the C#C bond to C=C with [H][H]

substituent: molecule | product | reaction enthalpy (kcal/mol)
cyano: N#CCC#CCCO | N#CCC=CCCO | -42.4
nitro: O=[N+]([O-])CC#CCCO | O=[N+]([O-])CC=CCCO | -41.7
chloro: OCCC#CCCl | OCCC=CCCl | -41.6
bromo: OCCC#CCBr | OCCC=CCBr | -41.5
methoxy: COCC#CCCO | COCC=CCCO | -40.7
mercapto: OCCC#CCS | OCCC=CCS | -40.6
methylsulfonyl: CS(=O)(=O)CC#CCCO | CS(=O)(=O)CC=CCCO | -40.5
carboxy: O=C(O)CC#CCCO | O=C(O)CC=CCCO | -40.0
amino: NCC#CCCO | NCC=CCCO | -39.8
phenyl: OCCC#CCc1ccccc1 | OCCC=CCc1ccccc1 | -39.6
acetyl: CC(=O)CC#CCCO | CC(=O)CC=CCCO | -39.5
formyl: O=CCC#CCCO | O=CCC=CCCO | -39.5
hydroxymethyl: OCCC#CCCO | OCCC=CCCO | -39.4
methylthio: CSCC#CCCO | CSCC=CCCO | -39.2
carbamoyl: NC(=O)CC#CCCO | NC(=O)CC=CCCO | -39.0
vinyl: C=CCC#CCCO | C=CCC=CCCO | -38.6
methyl: CCC#CCCO | CCC=CCCO | -38.6
H: CC#CCCO | CC=CCCO | -38.4
ethyl: CCCC#CCCO | CCCC=CCCO | -38.4
tert-butyl: CC(C)(C)CC#CCCO | CC(C)(C)CC=CCCO | -37.6